Proton affinities of Sc1cnc(Br)cn1, calculated (gas phase, 298.15 K, machine-learned potential, ±1.9 kJ/mol)

ion formed: atom, proton affinity (kJ/mol)
Sc1c[nH+]c(Br)cn1: N, 861
Sc1cnc(Br)c[nH+]1: N, 857
[SH2+]c1cnc(Br)cn1: S, 744